Computed conformers of C=CC/C=C\O[C@@H](Br)C=C (isolated molecules, atoms numbered as in the SMILES, hydrogens last, ±0.4 kJ/mol)

conformer: shape, ΔE (kJ/mol)
1: C1-C2-C3-C4 9°; C2-C3-C4-C5 -116°; C4-C5-O6-C7 178°; C5-O6-C7-Br8 71°; O6-C7-C9-C10 1°, 0.0
2: C1-C2-C3-C4 118°; C2-C3-C4-C5 109°; C4-C5-O6-C7 -165°; C5-O6-C7-Br8 71°; O6-C7-C9-C10 130°, 0.2
3: C1-C2-C3-C4 -10°; C2-C3-C4-C5 112°; C4-C5-O6-C7 167°; C5-O6-C7-Br8 71°; O6-C7-C9-C10 -2°, 0.5
4: C1-C2-C3-C4 -12°; C2-C3-C4-C5 112°; C4-C5-O6-C7 -161°; C5-O6-C7-Br8 71°; O6-C7-C9-C10 131°, 0.6
5: C1-C2-C3-C4 117°; C2-C3-C4-C5 111°; C4-C5-O6-C7 172°; C5-O6-C7-Br8 71°; O6-C7-C9-C10 130°, 0.6